Computed positions (Å) and forces (meV/Å, ±9), a distorted molecule. Atoms in the order of the SMILES, hydrogens last

# CS[C@@H]1O[C@H]1CC(C)=O

Energy above the relaxed shape: 343 meV

atom  x (Å)   y (Å)   z (Å)   Fx (meV/Å)  Fy (meV/Å)  Fz (meV/Å)
C1    -1.389  -2.952  1.471   219         577         186
S2    -1.977  -1.252  1.604   -179        81          55
C3    -0.828  -0.448  0.513   -1492       -3145       -1453
O4    0.432   -0.121  1.005   1206        173         464
C5    -0.510  0.901   0.704   21          2719        223
C6    -0.165  1.839   -0.434  2605        -162        675
C7    0.675   1.088   -1.534  -776        1974        3340
C8    2.135   1.189   -1.435  1680        815         -547
O9    0.063   0.448   -2.305  -1018       -1855       -2546
H10   -2.018  -3.552  2.094   -430        -288        297
H11   -0.384  -3.012  1.853   389         -51         56
H12   -1.432  -3.309  0.463   -53         -145        -564
H13   -0.821  -0.890  -0.511  -12         446         801
H14   -0.925  1.413   1.583   176         -305        -251
H15   -1.026  2.273   -0.849  -1223       338         -682
H16   0.446   2.664   -0.007  -311        -408        -200
H17   2.450   2.258   -1.582  -326        -869        142
H18   2.605   0.591   -2.222  -75         79          192
H19   2.530   0.886   -0.456  -398        26          -190